Isomers of C8H13FO, computed (isolated molecules, 298.15 K, ±0.009 eV)

isomer	relative enthalpy (eV)
C=C[C@H](CC)OC/C=C\F	0.000
C=C[C@H](CC)OC/C=C/F	0.023